Calculated bonds broken and formed (isolated molecules, 298.15 K, bond dissociation enthalpies in kcal/mol, machine-learned potential, ±0.5 kcal/mol):

CC(=O)OC(O)CC(=O)CCO + chloromethane (CCl) → CC(=O)CCO + CC(=O)OC(O)CCl
Broken: C-C in CC(=O)OC(O)CC(=O)CCO 86.5, C-Cl in chloromethane (CCl) 83.6
Formed: C-C in CC(=O)CCO 85.7, C-Cl in CC(=O)OC(O)CCl 84.8
ΔH = 170.1 - 170.5 = -0.4 kcal/mol

CC(C)CC(=O)CC(O)CF + hydrogen ([H][H]) → CC(C)CC(=O)CCCF + water (O)
Broken: C-O in CC(C)CC(=O)CC(O)CF 97.9, H-H in hydrogen ([H][H]) 104.1
Formed: C-H in CC(C)CC(=O)CCCF 100.9, O-H in water (O) 118.6
ΔH = 202.0 - 219.5 = -17.5 kcal/mol

CC(O)CC(=O)CS(C)(=O)=O + hydrogen fluoride (F) → fluoromethane (CF) + CS(=O)(=O)CC(=O)CCO
Broken: C-C in CC(O)CC(=O)CS(C)(=O)=O 87.6, F-H in hydrogen fluoride (F) 136.3
Formed: C-F in fluoromethane (CF) 110.3, C-H in CS(=O)(=O)CC(=O)CCO 95.1
ΔH = 223.9 - 205.4 = 18.5 kcal/mol

CC(O)CC(=O)C[N+](=O)[O-] + hydrogen chloride (Cl) → CC(Cl)CC(=O)C[N+](=O)[O-] + water (O)
Broken: C-O in CC(O)CC(=O)C[N+](=O)[O-] 97.1, Cl-H in hydrogen chloride (Cl) 103.0
Formed: C-Cl in CC(Cl)CC(=O)C[N+](=O)[O-] 83.8, O-H in water (O) 118.6
ΔH = 200.1 - 202.4 = -2.3 kcal/mol

CCC(=O)CC(O)C(C)C + hydrogen peroxide (OO) → CC(C)C(O)CC(=O)O + ethanol (CCO)
Broken: C-C in CCC(=O)CC(O)C(C)C 84.9, O-O in hydrogen peroxide (OO) 50.1
Formed: C-O in CC(C)C(O)CC(=O)O 110.4, C-O in ethanol (CCO) 93.9
ΔH = 135.0 - 204.3 = -69.3 kcal/mol